**Calculated tautomers (gas phase, 298.15 K, machine-learned potential, ±4 kJ/mol)**

| tautomer A | tautomer B | ΔH (A to B) (kJ/mol) | ΔG (A to B) (kJ/mol) | B at equilibrium (%) |
| --- | --- | --- | --- | --- |
| OC(=NC12CCCNC1CCC2)c1nccc2c1CCCCC2 | O=C(NC12CCCNC1CCC2)c1nccc2c1CCCCC2 | -55.7 | -57.8 | >99 |